**Computed reaction energies (gas phase, 298.15 K, from a machine-learned potential, ±0.03 eV)**

reaction: ΔH (eV) | Gibbs energy of reaction (eV)
C=CC(NC(C)=O)OC(=O)COC(F)(F)F + hydrogen, [H][H] ⇌ CCC(NC(C)=O)OC(=O)COC(F)(F)F: -1.419 | -1.041
C=CC(NC(C)=O)OC(=O)COC(F)(F)F + chlorine, ClCl ⇌ C=CC(NC(=O)CCl)OC(=O)COC(F)(F)F + hydrogen chloride, Cl: -1.126 | -1.077
C=CC(NC(C)=O)OC(=O)COC(F)(F)F + methane, C ⇌ C=CC(NC(C)=O)OC=O + CCOC(F)(F)F: 0.150 | 0.019
C=CC(NC(C)=O)OC(=O)COC(F)(F)F + hydrogen bromide, Br ⇌ CC(=O)NC(OC(=O)COC(F)(F)F)C(C)Br: -0.898 | -0.401
C=CC(NC(C)=O)OC(=O)COC(F)(F)F + water, O ⇌ CC(=O)NC(CCO)OC(=O)COC(F)(F)F: -0.561 | -0.029
C=CC(NC(C)=O)OC(=O)COC(F)(F)F + 1,3-butadiene, C=CC=C ⇌ CC(=O)NC(OC(=O)COC(F)(F)F)C1CC=CCC1: -1.775 | -1.106
C=CC(NC(C)=O)OC(=O)COC(F)(F)F + water, O ⇌ CC(=O)NC(OC(=O)COC(F)(F)F)C(C)O: -0.672 | -0.147
C=CC(NC(C)=O)OC(=O)COC(F)(F)F + hydrogen chloride, Cl ⇌ CC(=O)NC(CCCl)OC(=O)COC(F)(F)F: -0.632 | -0.143
C#Cc1cccc(CN)c1 + chlorine, ClCl ⇌ C#Cc1cccc(C(N)Cl)c1 + hydrogen chloride, Cl: -1.469 | -1.421
C#Cc1cccc(CN)c1 + nitric acid, O[N+](=O)[O-] ⇌ C#Cc1cccc(CN)c1[N+](=O)[O-] + water, O: -1.108 | -1.034
C#Cc1cccc(CN)c1 + hydrogen, [H][H] ⇌ C=Cc1cccc(CN)c1: -1.765 | -1.391
C#Cc1cccc(CN)c1 + chlorine, ClCl ⇌ C#Cc1cc(Cl)cc(CN)c1 + hydrogen chloride, Cl: -1.268 | -1.249
C#Cc1cccc(CN)c1 + chlorine, ClCl ⇌ C#Cc1ccc(Cl)c(CN)c1 + hydrogen chloride, Cl: -1.299 | -1.265
C#Cc1cccc(CN)c1 + methane, C ⇌ acetylene, C#C + Cc1cccc(CN)c1: 0.357 | 0.322
C#Cc1cccc(CN)c1 + methane, C ⇌ C#Cc1cccc(C)c1 + methylamine, CN: 0.173 | 0.067
C#Cc1cccc(CN)c1 + nitric acid, O[N+](=O)[O-] ⇌ C#Cc1cc(CN)ccc1[N+](=O)[O-] + water, O: -1.125 | -1.065